Computed positions (pm), a relaxed molecule. Atoms in no particular order

H1: at (-71.2, -280.1, 359.2)
C2: at (109.3, 218.9, -70.7)
C3: at (-9.2, 164.3, 0.9)
H4: at (-104.9, 194.9, -281.1)
C5: at (-116.2, -199.4, 301.6)
O6: at (25.7, 56.9, 71.7)
S7: at (-161.2, 223.8, -10.5)
H8: at (137.7, -174.7, 66.9)
H9: at (-11.4, -268.3, 54.5)
C10: at (78.7, -23.2, -223.8)
H11: at (99.8, 326.6, -82.2)
H12: at (-165.6, -131.5, 371.0)
H13: at (80.2, -69.3, -322.6)
P14: at (134.9, 150.5, -243.0)
H15: at (-192.4, -243.2, 236.9)
C16: at (60.1, -224.6, 124.5)
C17: at (-10.3, -127.8, 218.4)
H18: at (-22.5, -30.4, -183.6)
H19: at (146.9, -78.3, -159.5)
H20: at (63.6, -83.6, 285.7)
H21: at (106.1, -306.0, 180.4)
H22: at (199.7, 196.5, -14.2)
H23: at (-149.2, -52.5, 70.1)
H24: at (-1.5, 326.6, -339.8)
C25: at (-10.9, 218.3, -330.9)
H26: at (-128.2, 54.5, 208.8)
H27: at (-11.5, 176.1, -431.4)
C28: at (-76.5, -14.9, 142.5)

Bonds of each atom but hydrogen, with their lengths:
C2: C3 148.8, H11 108.7, P14 187.1, H22 108.9
C3: C2 148.8, O6 133.3, S7 163.6
C5: H1 108.9, H12 108.9, H15 109.1, C17 152.5
O6: C3 133.3, C28 143.6
S7: C3 163.6
C10: H13 109.0, P14 183.6, H18 109.1, H19 108.7
P14: C2 187.1, C10 183.6, C25 183.3
C16: H8 108.8, H9 109.2, C17 152.1, H21 108.9
C17: C5 152.5, C16 152.1, H20 109.3, C28 151.3
C25: H4 108.9, P14 183.3, H24 109.1, H27 109.0
C28: O6 143.6, C17 151.3, H23 109.3, H26 109.0

Double bond: C3=S7

SMILES: CC(C)COC(=S)CP(C)C

Atoms in the order of the SMILES: C16, C17, C5, C28, O6, C3, S7, C2, P14, C25, C10